# Proton affinities, computed (gas phase, 298.15 K, ±2 kJ/mol)

## CC(=O)C(O)C(=O)OCC#N

ion formed: atom; proton affinity (kJ/mol)
CC(=[OH+])C(O)C(=O)OCC#N: O; 813.7
CC(=O)C(O)C(=[OH+])OCC#N: O; 794.7
CC(=O)C([OH2+])C(=O)OCC#N: O; 792.5
CC(=O)C(O)C(=O)OCC#[NH+]: N; 776.9

## CN(C)C1CN(C(N)=O)CCO1

C[NH+](C)C1CN(C(N)=O)CCO1: N; 991.6
CN(C)C1CN(C(N)=[OH+])CCO1: O; 913.1

## CC(=O)c1ccc2ccc(C(F)(F)F)nc2c1

CC(=O)c1ccc2ccc(C(F)(F)F)[nH+]c2c1: N; 902.4
CC(=[OH+])c1ccc2ccc(C(F)(F)F)nc2c1: O; 843.3

## NCCC(N)(O)c1ccc(N)cc1

NCCC([NH3+])(O)c1ccc(N)cc1: N; 982.3
Nc1ccc(C(N)(O)CC[NH3+])cc1: N; 979.8
NCCC(N)(O)c1ccc([NH3+])cc1: N; 901.7

## CSc1cc(NC(C)=O)on1

CSc1cc(NC(C)=O)o[nH+]1: N; 901.9
CSc1cc(NC(C)=[OH+])on1: O; 859.8
C[SH+]c1cc(NC(C)=O)on1: S; 807.6

## CSc1cc(Cl)on1

CSc1cc(Cl)o[nH+]1: N; 858.3
C[SH+]c1cc(Cl)on1: S; 773.8